Conformers (computed, isolated molecules, atoms numbered as in the SMILES, hydrogens last, from a machine-learned potential, ±0.4 kJ/mol):

**CC(=O)[C@@H]1[C@@H](C(=O)O)[C@@H](N)[C@@H](/N=N/[C@]2(C=O)CCNC2)O[C@H]1F**

| conformer | shape | ΔE (kJ/mol) |
| --- | --- | --- |
| 1 | C1-C2-C4-C5 -136°; C4-C5-C6-O7 -4°; C5-C6-O8-H29 -180°; C5-C9-N10-H31 83°; C9-C11-N12-N13 108°; C2 on C4 equatorial; C6 on C5 equatorial; N10 on C9 axial; N12 on C11 equatorial; F23 on C22 equatorial | 0.00 |
| 2 | C1-C2-C4-C5 -138°; C4-C5-C6-O7 158°; C5-C6-O8-H29 -178°; C5-C9-N10-H31 -93°; C9-C11-N12-N13 -109°; C2 on C4 equatorial; C6 on C5 equatorial; N10 on C9 axial; N12 on C11 equatorial; F23 on C22 equatorial | 1.08 |
| 3 | C1-C2-C4-C5 -136°; C4-C5-C6-O7 -3°; C5-C6-O8-H29 180°; C5-C9-N10-H31 80°; C9-C11-N12-N13 -109°; C2 on C4 equatorial; C6 on C5 equatorial; N10 on C9 axial; N12 on C11 equatorial; F23 on C22 equatorial | 6.22 |
| 4 | C1-C2-C4-C5 -136°; C4-C5-C6-O7 -4°; C5-C6-O8-H29 180°; C5-C9-N10-H31 -159°; C9-C11-N12-N13 106°; C2 on C4 equatorial; C6 on C5 equatorial; N10 on C9 axial; N12 on C11 equatorial; F23 on C22 equatorial | 7.47 |
| 5 | C1-C2-C4-C5 -135°; C4-C5-C6-O7 -4°; C5-C6-O8-H29 180°; C5-C9-N10-H31 -161°; C9-C11-N12-N13 119°; C2 on C4 equatorial; C6 on C5 equatorial; N10 on C9 axial; N12 on C11 equatorial; F23 on C22 equatorial | 12.36 |

**FC(F)(F)O[C@@]1(S)NCCO1**

| conformer | shape | ΔE (kJ/mol) |
| --- | --- | --- |
| 1 | F1-C2-O5-C6 -167°; C2-O5-C6-S7 89°; O5-C6-S7-H12 51° | 0.00 |
| 2 | F1-C2-O5-C6 43°; C2-O5-C6-S7 -87°; O5-C6-S7-H12 60° | 2.86 |
| 3 | F1-C2-O5-C6 161°; C2-O5-C6-S7 158°; O5-C6-S7-H12 -59° | 7.16 |
| 4 | F1-C2-O5-C6 -165°; C2-O5-C6-S7 88°; O5-C6-S7-H12 62° | 8.16 |
| 5 | F1-C2-O5-C6 90°; C2-O5-C6-S7 -55°; O5-C6-S7-H12 -51° | 10.44 |

17
FC(F)(F)O[C@@]1(S)NCCO1 conformer 1, 0.00 kJ/mol
F -1.5179 0.8456 -2.8494
C -1.1032 0.0241 -1.8957
F -0.7388 -1.1204 -2.4577
F -2.1521 -0.2316 -1.1057
O -0.1093 0.6513 -1.2348
C 0.7296 -0.1015 -0.3353
S 2.1622 -0.7997 -1.1859
N 1.0713 0.8349 0.6892
C -0.0636 0.7315 1.6144
C -0.4976 -0.7329 1.4969
O 0.0331 -1.1624 0.2290
H 2.5143 0.3665 -1.7389
H 1.9228 0.5076 1.1270
H 0.2371 1.0113 2.6192
H -0.8520 1.4007 1.2786
H -1.5767 -0.8605 1.4815
H -0.0592 -1.3646 2.2677

17
FC(F)(F)O[C@@]1(S)NCCO1 conformer 2, 2.86 kJ/mol
F 0.3611 0.3073 -2.6927
C 0.2171 1.2650 -1.7729
F -0.2090 2.3592 -2.3869
F 1.4311 1.5288 -1.2876
O -0.6777 0.9666 -0.8140
C -0.7189 -0.3530 -0.2246
S -1.7635 -1.4951 -1.1595
N 0.6084 -0.8244 0.0157
C 0.9624 -0.2128 1.3023
C -0.3817 -0.0680 2.0254
O -1.3681 -0.1709 0.9855
H -1.0602 -1.4107 -2.2920
H 0.5705 -1.8319 0.0867
H 1.6702 -0.8398 1.8357
H 1.4176 0.7573 1.1215
H -0.4924 0.8933 2.5206
H -0.5669 -0.8709 2.7368

17
FC(F)(F)O[C@@]1(S)NCCO1 conformer 3, 7.16 kJ/mol
F 2.9890 -1.1863 -1.3203
C 1.8261 -0.5551 -1.2511
F 2.0366 0.6461 -0.7174
F 1.3945 -0.3666 -2.4959
O 0.9900 -1.3369 -0.5314
C -0.1821 -0.7558 0.0477
S -1.3077 -2.1715 0.3195
N 0.1051 -0.0954 1.2811
C -0.8400 1.0098 1.3800
C -0.8833 1.4320 -0.0755
O -0.7298 0.1956 -0.7919
H -1.3538 -2.5466 -0.9634
H 0.1212 -0.7249 2.0692
H -1.8297 0.6982 1.7253
H -0.4544 1.7910 2.0302
H -1.8267 1.8751 -0.3776
H -0.0549 2.0914 -0.3285

17
FC(F)(F)O[C@@]1(S)NCCO1 conformer 4, 8.16 kJ/mol
F -2.2520 2.7206 -0.3710
C -1.6883 1.6805 0.2249
F -0.9909 2.1420 1.2646
F -2.6439 0.8951 0.6981
O -0.8953 1.0804 -0.6902
C -0.4064 -0.2410 -0.4308
S -1.5651 -1.5120 -1.0202
N 0.8729 -0.2956 -1.0889
C 1.7247 -1.0272 -0.1481
C 1.1635 -0.6111 1.2013
O -0.2409 -0.4950 0.9288
H -1.4732 -1.1393 -2.3011
H 1.1989 0.6587 -1.1860
H 1.5948 -2.0969 -0.3042
H 2.7680 -0.7660 -0.2970
H 1.5536 0.3543 1.5294
H 1.2794 -1.3477 1.9906

**CC(C)(C)c1ccccc1NC(=O)c1ncccn1**

| conformer | shape | ΔE (kJ/mol) |
| --- | --- | --- |
| 1 | C1-C2-C5-C6 117°; C9-C10-N11-C12 2°; C10-N11-C12-O13 1°; N11-C12-C14-N15 0°; hydrogen bond N11-H···N15 2.06 Å | 0.00 |
| 2 | C1-C2-C5-C6 166°; C9-C10-N11-C12 105°; C10-N11-C12-O13 12°; N11-C12-C14-N15 -171° | 16.05 |
| 3 | C1-C2-C5-C6 123°; C9-C10-N11-C12 -53°; C10-N11-C12-O13 174°; N11-C12-C14-N15 -64° | 21.10 |

**C[C@@H](O)CC(=O)CCc1ccccc1**

| conformer | shape | ΔE (kJ/mol) |
| --- | --- | --- |
| 1 | C1-C2-O3-H19 -176°; C1-C2-C4-C5 178°; C2-C4-C5-O6 11°; C4-C5-C7-C8 106°; C5-C7-C8-C9 -59°; hydrogen bond O3-H···O6 2.09 Å | 0.00 |
| 2 | C1-C2-O3-H19 -178°; C1-C2-C4-C5 -180°; C2-C4-C5-O6 9°; C4-C5-C7-C8 -126°; C5-C7-C8-C9 65°; hydrogen bond O3-H···O6 2.07 Å | 2.60 |
| 3 | C1-C2-O3-H19 -177°; C1-C2-C4-C5 179°; C2-C4-C5-O6 12°; C4-C5-C7-C8 -173°; C5-C7-C8-C9 -178°; hydrogen bond O3-H···O6 2.07 Å | 3.63 |
| 4 | C1-C2-O3-H19 65°; C1-C2-C4-C5 -70°; C2-C4-C5-O6 -6°; C4-C5-C7-C8 -114°; C5-C7-C8-C9 62°; hydrogen bond O3-H···O6 2.08 Å | 5.27 |
| 5 | C1-C2-O3-H19 -176°; C1-C2-C4-C5 180°; C2-C4-C5-O6 8°; C4-C5-C7-C8 95°; C5-C7-C8-C9 -180°; hydrogen bond O3-H···O6 2.08 Å | 7.45 |

**N[C@@H]1C[C@@H]2[C@@H](C(=O)O)CCNC[C@@]2(N)C1**

| conformer | shape | ΔE (kJ/mol) |
| --- | --- | --- |
| 1 | H16-N1-C2-C3 62°; C4-C5-C6-O7 35°; C5-C6-O8-H23 -177°; C12-C13-N14-H31 -43° | 0.00 |
| 2 | H16-N1-C2-C3 54°; C4-C5-C6-O7 68°; C5-C6-O8-H23 179°; C12-C13-N14-H31 77° | 1.92 |
| 3 | H16-N1-C2-C3 -63°; C4-C5-C6-O7 34°; C5-C6-O8-H23 -176°; C12-C13-N14-H31 83° | 3.20 |
| 4 | H16-N1-C2-C3 -63°; C4-C5-C6-O7 74°; C5-C6-O8-H23 179°; C12-C13-N14-H31 168°; hydrogen bond N14-H···N1 2.24 Å | 3.74 |
| 5 | H16-N1-C2-C3 -67°; C4-C5-C6-O7 64°; C5-C6-O8-H23 -180°; C12-C13-N14-H31 -52° | 6.58 |

**N[C@@H]1C[C@@H]2[C@@H](C(=O)O)CCNC[C@]2(N)C1**

| conformer | shape | ΔE (kJ/mol) |
| --- | --- | --- |
| 1 | H16-N1-C2-C3 50°; C4-C5-C6-O7 42°; C5-C6-O8-H23 -176°; C12-C13-N14-H31 54° | 0.00 |
| 2 | H16-N1-C2-C3 -61°; C4-C5-C6-O7 -119°; C5-C6-O8-H23 179°; C12-C13-N14-H31 52° | 0.54 |
| 3 | H16-N1-C2-C3 64°; C4-C5-C6-O7 40°; C5-C6-O8-H23 -176°; C12-C13-N14-H31 176° | 4.80 |
| 4 | H16-N1-C2-C3 -180°; C4-C5-C6-O7 -118°; C5-C6-O8-H23 179°; C12-C13-N14-H31 -49° | 8.99 |